## Bond strengths, computed (isolated molecules, 298.15 K, ±0.02 eV)

### CSN1CC(Br)CC1=O

bond: radicals formed, bond dissociation enthalpy (eV)
C-S: methyl radical ([CH3]) + O=C1CC(Br)CN1[S], 2.811
C-Br: CSN1C[CH]CC1=O + bromine atom ([Br]), 2.952
N-S: C[S] + O=C1CC(Br)C[N]1, 3.145
C-H: CSN1[CH]C(Br)CC1=O + hydrogen atom ([H]), 3.855
C-H: CSN1CC(Br)[CH]C1=O + hydrogen atom ([H]), 4.073
C-H: [CH2]SN1CC(Br)CC1=O + hydrogen atom ([H]), 4.148
C-H: CSN1C[C](Br)CC1=O + hydrogen atom ([H]), 4.205

### CSN1CC(C(=O)O)CC1=O

C-S: methyl radical ([CH3]) + O=C(O)C1CC(=O)N([S])C1, 2.814
N-S: C[S] + O=C1CC(C(=O)O)C[N]1, 3.135
C-C: CSN1C[CH]CC1=O + O=[C]O, 3.889
C-H: CSN1C[C](C(=O)O)CC1=O + hydrogen atom ([H]), 3.923
C-H: CSN1[CH]C(C(=O)O)CC1=O + hydrogen atom ([H]), 4.057
C-H: [CH2]SN1CC(C(=O)O)CC1=O + hydrogen atom ([H]), 4.147
C-H: CSN1CC(C(=O)O)[CH]C1=O + hydrogen atom ([H]), 4.153
C-O: CSN1CC([C]=O)CC1=O + hydroxyl radical ([OH]), 4.765
O-H: CSN1CC(C([O])=O)CC1=O + hydrogen atom ([H]), 4.792

### CSN1CC(C(C)(C)C)CC1=O

C-S: methyl radical ([CH3]) + CC(C)(C)C1CC(=O)N([S])C1, 2.783
N-S: C[S] + CC(C)(C)C1C[N]C(=O)C1, 3.140
C-C: CSN1C[CH]CC1=O + tert-butyl radical (C[C](C)C), 3.658
C-C: CSN1CC([C](C)C)CC1=O + methyl radical ([CH3]), 3.767
C-H: CSN1[CH]C(C(C)(C)C)CC1=O + hydrogen atom ([H]), 4.038
C-H: CSN1CC(C(C)(C)C)[CH]C1=O + hydrogen atom ([H]), 4.090
C-H: [CH2]SN1CC(C(C)(C)C)CC1=O + hydrogen atom ([H]), 4.136
C-H: CSN1C[C](C(C)(C)C)CC1=O + hydrogen atom ([H]), 4.163
C-H: [CH2]C(C)(C)C1CC(=O)N(SC)C1 + hydrogen atom ([H]), 4.413

### CSN1CC(C(C)C)CC1=O

C-S: methyl radical ([CH3]) + CC(C)C1CC(=O)N([S])C1, 2.785
N-S: C[S] + CC(C)C1C[N]C(=O)C1, 3.145
C-C: CSN1C[CH]CC1=O + isopropyl radical (C[CH]C), 3.765
C-C: C[CH]C1CC(=O)N(SC)C1 + methyl radical ([CH3]), 3.856
C-H: CSN1[CH]C(C(C)C)CC1=O + hydrogen atom ([H]), 4.071
C-H: CSN1CC(C(C)C)[CH]C1=O + hydrogen atom ([H]), 4.133
C-H: [CH2]SN1CC(C(C)C)CC1=O + hydrogen atom ([H]), 4.138
C-H: CSN1C[C](C(C)C)CC1=O + hydrogen atom ([H]), 4.219
C-H: CSN1CC([C](C)C)CC1=O + hydrogen atom ([H]), 4.243
C-H: [CH2]C(C)C1CC(=O)N(SC)C1 + hydrogen atom ([H]), 4.424

### CSN1CC(C(F)(F)F)CC1=O

C-S: methyl radical ([CH3]) + O=C1CC(C(F)(F)F)CN1[S], 2.829
N-S: C[S] + O=C1CC(C(F)(F)F)C[N]1, 3.148
C-H: CSN1[CH]C(C(F)(F)F)CC1=O + hydrogen atom ([H]), 4.061
C-H: [CH2]SN1CC(C(F)(F)F)CC1=O + hydrogen atom ([H]), 4.162
C-H: CSN1CC(C(F)(F)F)[CH]C1=O + hydrogen atom ([H]), 4.180
C-C: CSN1C[CH]CC1=O + F[C](F)F, 4.247
C-H: CSN1C[C](C(F)(F)F)CC1=O + hydrogen atom ([H]), 4.313
C-F: CSN1CC([C](F)F)CC1=O + fluorine atom ([F]), 5.532

### CSN1CC(C(N)=O)CC1=O

C-S: methyl radical ([CH3]) + NC(=O)C1CC(=O)N([S])C1, 2.804
N-S: C[S] + NC(=O)C1C[N]C(=O)C1, 3.120
C-C: CSN1C[CH]CC1=O + N[C]=O, 3.689
C-H: CSN1C[C](C(N)=O)CC1=O + hydrogen atom ([H]), 3.975
C-H: CSN1[CH]C(C(N)=O)CC1=O + hydrogen atom ([H]), 4.066
C-H: CSN1CC(C(N)=O)[CH]C1=O + hydrogen atom ([H]), 4.141
C-H: [CH2]SN1CC(C(N)=O)CC1=O + hydrogen atom ([H]), 4.150
C-N: CSN1CC([C]=O)CC1=O + amino radical ([NH2]), 4.339
N-H: CSN1CC(C([NH])=O)CC1=O + hydrogen atom ([H]), 4.891

### CSN1CC(C=O)CC1=O

C-S: methyl radical ([CH3]) + O=CC1CC(=O)N([S])C1, 2.836
N-S: C[S] + O=CC1C[N]C(=O)C1, 3.162
C-C: CSN1C[CH]CC1=O + formyl radical ([CH]=O), 3.505
C-H: CSN1C[C](C=O)CC1=O + hydrogen atom ([H]), 3.818
C-H: CSN1CC([C]=O)CC1=O + hydrogen atom ([H]), 3.912
C-H: CSN1[CH]C(C=O)CC1=O + hydrogen atom ([H]), 4.061
C-H: CSN1CC(C=O)[CH]C1=O + hydrogen atom ([H]), 4.147
C-H: [CH2]SN1CC(C=O)CC1=O + hydrogen atom ([H]), 4.149

### CSN1CC(F)CC1=O

C-S: methyl radical ([CH3]) + O=C1CC(F)CN1[S], 2.803
N-S: C[S] + O=C1CC(F)C[N]1, 3.142
C-H: CSN1[CH]C(F)CC1=O + hydrogen atom ([H]), 4.026
C-H: [CH2]SN1CC(F)CC1=O + hydrogen atom ([H]), 4.143
C-H: CSN1CC(F)[CH]C1=O + hydrogen atom ([H]), 4.233
C-H: CSN1C[C](F)CC1=O + hydrogen atom ([H]), 4.341
C-F: CSN1C[CH]CC1=O + fluorine atom ([F]), 4.860